Calculated tautomers (isolated molecules, 298.15 K, ±2 kJ/mol)

tautomer A: tautomer B, ΔH (A to B) (kJ/mol), ΔG (A to B) (kJ/mol)
- C=C(O)OC(C)Cc1cccs1: CC(=O)OC(C)Cc1cccs1, -109, -112
- C=C(O)OCC(=O)OC(C)C: CC(=O)OCC(=O)OC(C)C, -116, -116
- CC(=O)OC=C(O)OC(C)C: CC(=O)OCC(=O)OC(C)C, -115, -113
- C=C(O)OC=C(O)OC(C)C: CC(=O)OCC(=O)OC(C)C, -224, -224
- CC(=O)OC=C(O)OC(C)CC1CO1: CC(=O)OCC(=O)OC(C)CC1CO1, -117, -114
- C=C(O)OC=C(O)OC(C)CC1CO1: CC(=O)OCC(=O)OC(C)CC1CO1, -219, -224
- C=C(O)OCC(=O)OC(C)CC1CO1: CC(=O)OCC(=O)OC(C)CC1CO1, -119, -120